Reaction thermochemistry, calculated (isolated molecules, 298.15 K, ±3 kJ/mol)

reaction: type; ΔH (kJ/mol); Gibbs energy of reaction (kJ/mol)
- CN(CC(C)(C)C)C(=O)Cc1ccc(Cl)cc1 + ClCl ⇌ CN(C(=O)Cc1ccc(Cl)cc1)C(Cl)C(C)(C)C + Cl: chlorination of a saturated carbon; -125.8; -122.4
- CN(CC(C)(C)C)C(=O)Cc1ccc(Cl)cc1 + ClCl ⇌ CC(C)(C)CN(CCl)C(=O)Cc1ccc(Cl)cc1 + Cl: chlorination of a saturated carbon; -133.1; -129.0
- CN(CC(F)(F)F)C(=O)CBr + ClCl ⇌ CN(C(=O)CBr)C(Cl)C(F)(F)F + Cl: chlorination of a saturated carbon; -106.3; -100.6
- CN(CC(F)(F)F)C(=O)CBr + O ⇌ CNCC(F)(F)F + O=C(O)CBr: hydrolysis of the C(=O)-N bond; 28.1; 20.6
- CN(CC(F)(F)F)C(=O)CC#N + C ⇌ CC#N + CC(=O)N(C)CC(F)(F)F: exchange of groups with methane; -9.0; -14.8
- CN(CC(F)(F)F)C(=O)CC#N + ClCl ⇌ N#CCC(=O)N(CCl)CC(F)(F)F + Cl: chlorination of a saturated carbon; -123.3; -118.8
- CN(CC(F)(F)F)C(=O)CC(=O)O + C ⇌ CCN(C)C(=O)CC(=O)O + FC(F)F: exchange of groups with methane; 22.4; 12.1
- CN(CC(F)(F)F)C(=O)CC(=O)O + C ⇌ CC(=O)N(C)CC(F)(F)F + CC(=O)O: exchange of groups with methane; 3.5; -11.1
- CN(CC(F)(F)F)C(=O)CC(F)(F)F + O ⇌ CNCC(F)(F)F + O=C(O)CC(F)(F)F: hydrolysis of the C(=O)-N bond; 19.6; 11.6
- CN(CC(F)(F)F)C(=O)CC(F)(F)F + C ⇌ CCC(=O)N(C)CC(F)(F)F + FC(F)F: exchange of groups with methane; 20.0; 12.0
- CN(CC(F)(F)F)C(=O)CC1CC1 + ClCl ⇌ CN(CC(F)(F)F)C(=O)CC1(Cl)CC1 + Cl: chlorination of a saturated carbon; -123.7; -120.3
- CN(CC(F)(F)F)C(=O)CC1CC1 + [H][H] ⇌ CC(C)CC(=O)N(C)CC(F)(F)F: opening of the three-membered ring with hydrogen; -161.8; -127.1
- CN(CC(F)(F)F)C(=O)CC=O + CN ⇌ CN=CCC(=O)N(C)CC(F)(F)F + O: imine formation with methylamine; -27.6; -21.3
- CN(CC(F)(F)F)C(=O)CC=O + O ⇌ CNCC(F)(F)F + O=CCC(=O)O: hydrolysis of the C(=O)-N bond; 22.6; 13.4
- CN(CC(F)(F)F)C(=O)CO + O ⇌ CNCC(F)(F)F + O=C(O)CO: hydrolysis of the C(=O)-N bond; 25.4; 17.2
- CN(CC(F)(F)F)C(=O)CO ⇌ CN(CC(F)(F)F)C(=O)C=O + [H][H]: loss of hydrogen from the alcohol; 102.3; 63.2
- CN(CC(F)(F)F)C(=O)CP(C)C + C ⇌ CC(F)(F)F + CN(C)C(=O)CP(C)C: exchange of groups with methane; 3.4; -7.1
- CN(CC(F)(F)F)C(=O)CP(C)C + C ⇌ CCP(C)C + CN(C=O)CC(F)(F)F: exchange of groups with methane; 36.1; 23.7
- CN(CC(F)(F)F)C(=O)CS + O ⇌ CNCC(F)(F)F + O=C(O)CS: hydrolysis of the C(=O)-N bond; 24.7; 15.6
- CN(CC(F)(F)F)C(=O)CS + C ⇌ CC(F)(F)F + CN(C)C(=O)CS: exchange of groups with methane; 1.9; -7.9
- CN(CC(F)(F)F)C(=O)CS(C)(=O)=O + C ⇌ CC(=O)N(C)CC(F)(F)F + CS(C)(=O)=O: exchange of groups with methane; 9.3; -0.6
- CN(CC(F)(F)F)C(=O)CS(C)(=O)=O + O ⇌ CNCC(F)(F)F + CS(=O)(=O)CC(=O)O: hydrolysis of the C(=O)-N bond; 33.2; 24.4
- CN(CC(N)=O)C(=O)CBr + O ⇌ CN(CC(=O)O)C(=O)CBr + N: hydrolysis of the C(=O)-N bond; 13.3; 12.5
- CN(CC(N)=O)C(=O)CBr + O ⇌ CNCC(N)=O + O=C(O)CBr: hydrolysis of the C(=O)-N bond; 34.2; 25.0